# Vibrations (calculated, isolated molecules, harmonic)

## CN(C)[C@@H]1CCCC[C@H]1/C=N\C1CCCCC1, C15H28N2

Vibrational wavenumbers, cm⁻¹: 21, 31, 56, 73, 96, 109, 137, 170, 216, 233, 249, 253, 271, 284, 316, 321, 358, 371, 394, 428, 440, 444, 455, 491, 512, 545, 562, 579, 649, 798, 799, 813, 839, 856, 859, 886, 896, 910, 915, 934, 946, 958, 977, 983, 1050, 1058, 1066, 1068, 1072, 1083, 1089, 1091, 1104, 1117, 1121, 1125, 1139, 1158, 1182, 1190, 1212, 1221, 1244, 1256, 1273, 1288, 1290, 1295, 1316, 1318, 1322, 1334, 1345, 1361, 1369, 1372, 1378, 1382, 1385, 1386, 1387, 1392, 1406, 1414, 1421, 1445, 1472, 1486, 1488, 1490, 1490, 1491, 1493, 1495, 1497, 1503, 1506, 1511, 1513, 1524, 1707, 2950, 2956, 2977, 2992, 3014, 3014, 3014, 3018, 3022, 3023, 3026, 3027, 3032, 3046, 3069, 3070, 3072, 3074, 3074, 3075, 3076, 3077, 3078, 3080, 3083, 3084, 3118, 3126
Zero-point energy: 1094 kJ/mol
Entropy at 298.15 K (vibrations below 60 cm^-1 counted as 60): 552.0 J/(mol K)
Rotational constants (GHz): 0.742, 0.256, 0.223

## CN(C)[C@@H]1CCCC[C@@H]1/N=C/c1cnccc1NN, C14H23N5

Vibrational wavenumbers, cm⁻¹: 17, 34, 53, 76, 89, 115, 119, 154, 198, 207, 227, 246, 258, 260, 279, 290, 322, 329, 330, 368, 378, 414, 443, 457, 469, 511, 533, 579, 594, 611, 679, 685, 698, 772, 789, 816, 844, 854, 857, 885, 906, 927, 942, 942, 949, 992, 1003, 1005, 1015, 1053, 1066, 1068, 1081, 1091, 1103, 1121, 1142, 1147, 1170, 1187, 1211, 1221, 1227, 1238, 1277, 1289, 1295, 1310, 1324, 1328, 1332, 1345, 1358, 1371, 1381, 1381, 1386, 1390, 1417, 1427, 1442, 1457, 1472, 1484, 1487, 1488, 1493, 1495, 1504, 1510, 1511, 1523, 1555, 1632, 1643, 1677, 1703, 2939, 2954, 2985, 3015, 3017, 3024, 3027, 3032, 3034, 3071, 3071, 3077, 3079, 3080, 3085, 3118, 3144, 3149, 3172, 3235, 3424, 3487, 3578
Zero-point energy: 970 kJ/mol
Entropy at 298.15 K (vibrations below 60 cm^-1 counted as 60): 572.7 J/(mol K)
Rotational constants (GHz): 0.596, 0.230, 0.205

## CN(C)[C@@H]1CCCC[C@@H]1/N=C\c1cnccc1NN, C14H23N5

Vibrational wavenumbers, cm⁻¹: 31, 54, 78, 97, 110, 116, 123, 146, 179, 212, 228, 257, 270, 278, 292, 300, 323, 326, 355, 374, 414, 428, 453, 461, 479, 496, 553, 568, 608, 635, 668, 714, 746, 784, 796, 818, 832, 853, 861, 900, 905, 919, 933, 943, 957, 960, 978, 995, 1016, 1060, 1064, 1082, 1084, 1089, 1106, 1122, 1141, 1153, 1173, 1194, 1208, 1220, 1229, 1243, 1283, 1285, 1292, 1305, 1315, 1329, 1340, 1348, 1365, 1370, 1371, 1386, 1389, 1398, 1416, 1422, 1442, 1443, 1472, 1484, 1487, 1494, 1495, 1503, 1508, 1512, 1521, 1524, 1563, 1624, 1635, 1687, 1693, 2961, 2981, 3010, 3014, 3020, 3029, 3037, 3042, 3075, 3077, 3080, 3081, 3087, 3090, 3096, 3126, 3150, 3150, 3169, 3211, 3264, 3445, 3548
Zero-point energy: 972 kJ/mol
Entropy at 298.15 K (vibrations below 60 cm^-1 counted as 60): 562.6 J/(mol K)
Rotational constants (GHz): 0.586, 0.286, 0.218

## CN(C)[C@@H]1CCCC[C@H]1/N=C\c1cnccc1NN, C14H23N5

Vibrational wavenumbers, cm⁻¹: 30, 46, 77, 93, 100, 111, 122, 144, 197, 215, 232, 247, 264, 274, 295, 310, 330, 338, 351, 387, 400, 444, 456, 462, 486, 500, 528, 552, 565, 592, 626, 707, 746, 780, 801, 832, 847, 860, 870, 884, 901, 923, 934, 957, 965, 982, 984, 1000, 1048, 1066, 1068, 1071, 1087, 1091, 1115, 1122, 1137, 1148, 1158, 1197, 1204, 1214, 1227, 1248, 1279, 1281, 1283, 1301, 1312, 1322, 1326, 1347, 1360, 1368, 1374, 1380, 1391, 1398, 1404, 1407, 1442, 1443, 1473, 1489, 1491, 1494, 1501, 1504, 1512, 1516, 1518, 1527, 1556, 1623, 1638, 1684, 1693, 2958, 2960, 2965, 2994, 3016, 3024, 3029, 3034, 3078, 3080, 3080, 3082, 3088, 3090, 3096, 3131, 3148, 3161, 3169, 3235, 3333, 3470, 3575
Zero-point energy: 971 kJ/mol
Entropy at 298.15 K (vibrations below 60 cm^-1 counted as 60): 563.9 J/(mol K)
Rotational constants (GHz): 0.532, 0.296, 0.245

## CN(C)[C@@H]1CCCC[C@H]1S(N)(=O)=O, C8H18N2O2S

Vibrational wavenumbers, cm⁻¹: 63, 89, 108, 142, 147, 193, 228, 246, 249, 262, 291, 302, 311, 348, 375, 425, 445, 456, 478, 521, 525, 564, 579, 707, 778, 809, 856, 869, 894, 911, 934, 976, 998, 1061, 1066, 1071, 1093, 1113, 1119, 1125, 1130, 1148, 1190, 1195, 1214, 1243, 1245, 1290, 1307, 1310, 1319, 1361, 1373, 1375, 1382, 1390, 1394, 1424, 1447, 1474, 1489, 1492, 1495, 1500, 1505, 1510, 1516, 1526, 1543, 2964, 2980, 3022, 3026, 3029, 3038, 3049, 3072, 3075, 3077, 3079, 3083, 3088, 3114, 3123, 3125, 3487, 3613
Zero-point energy: 715 kJ/mol
Entropy at 298.15 K (vibrations below 60 cm^-1 counted as 60): 477.0 J/(mol K)
Rotational constants (GHz): 0.866, 0.700, 0.469

## CN(C)[C@@H]1CCCC[C@@H]2C[C@H]3OCO[C@@H]([Si](C)(C)C)[C@H]3[C@@H]21, C17H33NO2Si

Vibrational wavenumbers, cm⁻¹: 39, 50, 74, 74, 109, 119, 125, 131, 152, 161, 171, 184, 190, 200, 208, 214, 228, 234, 256, 258, 275, 299, 325, 335, 338, 344, 370, 392, 402, 447, 451, 478, 529, 538, 581, 618, 633, 661, 679, 690, 700, 706, 748, 766, 772, 773, 794, 816, 835, 855, 858, 866, 869, 879, 903, 934, 954, 963, 971, 992, 1025, 1030, 1048, 1064, 1066, 1077, 1081, 1094, 1095, 1121, 1129, 1135, 1148, 1163, 1179, 1197, 1202, 1217, 1234, 1235, 1242, 1260, 1273, 1275, 1278, 1284, 1287, 1300, 1305, 1313, 1317, 1334, 1337, 1344, 1350, 1365, 1368, 1380, 1381, 1390, 1393, 1404, 1414, 1432, 1434, 1444, 1456, 1461, 1464, 1466, 1473, 1474, 1481, 1485, 1490, 1491, 1499, 1501, 1509, 1514, 1515, 1528, 1536, 2865, 2875, 2932, 2939, 2948, 3000, 3012, 3019, 3023, 3023, 3028, 3031, 3032, 3035, 3054, 3058, 3060, 3074, 3081, 3086, 3092, 3097, 3099, 3102, 3104, 3112, 3112, 3118, 3136, 3142, 3149, 3152, 3154
Zero-point energy: 1274 kJ/mol
Entropy at 298.15 K (vibrations below 60 cm^-1 counted as 60): 645.6 J/(mol K)
Rotational constants (GHz): 0.369, 0.270, 0.204